Proton affinities, computed (isolated molecules, 298.15 K, ±0.03 eV)

**COc1c(B(O)O)cc(OC(F)(F)F)cc1S(C)(=O)=O**

ion formed,atom,proton affinity (eV)
COc1c(B(O)O)cc(OC(F)(F)F)cc1S(C)(=O)=[OH+],O,8.568
C[OH+]c1c(B(O)O)cc(OC(F)(F)F)cc1S(C)(=O)=O,O,8.475
COc1c(B(O)O)cc([OH+]C(F)(F)F)cc1S(C)(=O)=O,O,7.145

**COc1c(Br)ccc2cncnc12**

ion formed,atom,proton affinity (eV)
COc1c(Br)ccc2cnc[nH+]c12,N,9.636
COc1c(Br)ccc2c[nH+]cnc12,N,9.497
C[OH+]c1c(Br)ccc2cncnc12,O,8.548

**COc1c(C(F)F)ccnc1C(O)(C(=O)O)C1CS1**

ion formed,atom,proton affinity (eV)
COc1c(C(F)F)cc[nH+]c1C(O)(C(=O)O)C1CS1,N,9.739
COc1c(C(F)F)ccnc1C(O)(C(=O)O)C1C[SH+]1,S,9.007

**COc1c(C)ccc(OC(C)(C(F)F)C(F)F)c1NN**

ion formed,atom,proton affinity (eV)
COc1c(C)ccc(OC(C)(C(F)F)C(F)F)c1N[NH3+],N,9.856
COc1c(C)ccc(OC(C)(C(F)F)C(F)F)c1[NH2+]N,N,9.830

**COc1c(CN)ccc2c1CC(OC)([N+](=O)[O-])OC(C#N)O2**

ion formed,atom,proton affinity (eV)
COc1c(C[NH3+])ccc2c1CC(OC)([N+](=O)[O-])OC(C#N)O2,N,9.722
COc1c(CN)ccc2c1CC(OC)([N+](=O)[O-])OC(C#[NH+])O2,N,8.088
COc1c(CN)ccc2c1CC([OH+]C)([N+](=O)[O-])OC(C#N)O2,O,7.916
COc1c(CN)ccc2c1CC(OC)([N+](=O)[O-])[OH+]C(C#N)O2,O,7.795

**COc1c(Cl)nc(C(C)(C)C)c2c1C(S)O2**

ion formed,atom,proton affinity (eV)
COc1c(Cl)[nH+]c(C(C)(C)C)c2c1C(S)O2,N,9.793
C[OH+]c1c(Cl)nc(C(C)(C)C)c2c1C(S)O2,O,8.000
COc1c(Cl)nc(C(C)(C)C)c2c1C([SH2+])O2,S,7.768